## Conformers (computed, isolated molecules, atoms numbered as in the SMILES, hydrogens last, ±0.004 eV)

### COC(=O)[C@H]1CSCS[C@]1(COc1nccnn1)B(O)O

| conformer | shape | ΔE (eV) |
| --- | --- | --- |
| 1 | C1-O2-C3-O4 3°; O2-C3-C5-C6 -31°; S9-C10-C11-O12 67°; C10-C11-O12-C13 144°; C11-O12-C13-N14 -172°; C3 on C5 equatorial; C11 on C10 axial; B19 on C10 equatorial | 0.000 |
| 2 | C1-O2-C3-O4 2°; O2-C3-C5-C6 -27°; S9-C10-C11-O12 -164°; C10-C11-O12-C13 -168°; C11-O12-C13-N14 -6° | 0.123 |
| 3 | C1-O2-C3-O4 -4°; O2-C3-C5-C6 158°; S9-C10-C11-O12 178°; C10-C11-O12-C13 -157°; C11-O12-C13-N14 173° | 0.150 |
| 4 | C1-O2-C3-O4 1°; O2-C3-C5-C6 -104°; S9-C10-C11-O12 179°; C10-C11-O12-C13 -105°; C11-O12-C13-N14 154°; C3 on C5 axial; C11 on C10 equatorial; B19 on C10 axial | 0.154 |
| 5 | C1-O2-C3-O4 -2°; O2-C3-C5-C6 -110°; S9-C10-C11-O12 -178°; C10-C11-O12-C13 180°; C11-O12-C13-N14 -180°; C3 on C5 axial; C11 on C10 equatorial; B19 on C10 axial | 0.292 |

### COC(=O)[C@H]1CSc2nc(O)[nH]c2C[C@@H]1OC(F)(F)F

| conformer | shape | ΔE (eV) |
| --- | --- | --- |
| 1 | C1-O2-C3-O4 3°; O2-C3-C5-C6 45°; N9-C10-O11-H27 -1°; C14-C15-O16-C17 118°; C15-O16-C17-F18 60° | 0.000 |
| 2 | C1-O2-C3-O4 3°; O2-C3-C5-C6 43°; N9-C10-O11-H27 -1°; C14-C15-O16-C17 82°; C15-O16-C17-F18 176° | 0.001 |
| 3 | C1-O2-C3-O4 -1°; O2-C3-C5-C6 108°; N9-C10-O11-H27 0°; C14-C15-O16-C17 96°; C15-O16-C17-F18 -176° | 0.059 |
| 4 | C1-O2-C3-O4 0°; O2-C3-C5-C6 -148°; N9-C10-O11-H27 -1°; C14-C15-O16-C17 84°; C15-O16-C17-F18 56° | 0.072 |
| 5 | C1-O2-C3-O4 4°; O2-C3-C5-C6 -70°; N9-C10-O11-H27 0°; C14-C15-O16-C17 97°; C15-O16-C17-F18 -54° | 0.074 |

### COC(=O)[C@H]1Cc2[nH]c(C(F)F)cc2[C@H](B(O)O)C1

| conformer | shape | ΔE (eV) |
| --- | --- | --- |
| 1 | C1-O2-C3-O4 0°; O2-C3-C5-C6 167°; N8-C9-C10-F11 -55°; C14-C15-B16-O17 5°; C15-B16-O17-H30 -1° | 0.000 |
| 2 | C1-O2-C3-O4 0°; O2-C3-C5-C6 63°; N8-C9-C10-F11 -58°; C14-C15-B16-O17 4°; C15-B16-O17-H30 -1° | 0.013 |
| 3 | C1-O2-C3-O4 0°; O2-C3-C5-C6 112°; N8-C9-C10-F11 57°; C14-C15-B16-O17 -179°; C15-B16-O17-H30 -1° | 0.026 |
| 4 | C1-O2-C3-O4 0°; O2-C3-C5-C6 165°; N8-C9-C10-F11 -140°; C14-C15-B16-O17 -174°; C15-B16-O17-H30 1° | 0.049 |
| 5 | C1-O2-C3-O4 0°; O2-C3-C5-C6 -66°; N8-C9-C10-F11 -57°; C14-C15-B16-O17 69°; C15-B16-O17-H30 -177° | 0.127 |

### COC(=O)[C@H]1Cc2c(F)cc(S(N)(=O)=O)nc2[C@H](O)N1CCO

| conformer | shape | ΔE (eV) |
| --- | --- | --- |
| 1 | C1-O2-C3-O4 2°; O2-C3-C5-C6 93°; C10-C11-S12-N13 -136°; C11-S12-N13-H31 -58°; C17-C18-O19-H34 152°; hydrogen bond O19-H···O23 2.01 Å | 0.000 |
| 2 | C1-O2-C3-O4 -1°; O2-C3-C5-C6 129°; C10-C11-S12-N13 131°; C11-S12-N13-H31 -69°; C17-C18-O19-H34 46°; hydrogen bond O23-H···O19 1.96 Å | 0.059 |
| 3 | C1-O2-C3-O4 2°; O2-C3-C5-C6 -49°; C10-C11-S12-N13 0°; C11-S12-N13-H31 117°; C17-C18-O19-H34 55°; hydrogen bond O23-H···N20 2.26 Å | 0.176 |
| 4 | C1-O2-C3-O4 1°; O2-C3-C5-C6 102°; C10-C11-S12-N13 0°; C11-S12-N13-H31 -118°; C17-C18-O19-H34 150°; hydrogen bond O19-H···O23 2.03 Å | 0.188 |

### COC(=O)[C@H]1Cc2c(F)cc(S(N)(=O)=O)nc2[C@@H](O)N1CCO

| conformer | shape | ΔE (eV) |
| --- | --- | --- |
| 1 | C1-O2-C3-O4 3°; O2-C3-C5-C6 -89°; C10-C11-S12-N13 -119°; C11-S12-N13-H31 121°; C17-C18-O19-H34 11°; hydrogen bond O19-H···N16 2.05 Å; hydrogen bond O23-H···N20 2.27 Å | 0.000 |
| 2 | C1-O2-C3-O4 1°; O2-C3-C5-C6 87°; C10-C11-S12-N13 123°; C11-S12-N13-H31 103°; C17-C18-O19-H34 146°; hydrogen bond O19-H···O4 2.23 Å | 0.047 |
| 3 | C1-O2-C3-O4 3°; O2-C3-C5-C6 -30°; C10-C11-S12-N13 -122°; C11-S12-N13-H31 122°; C17-C18-O19-H34 -56°; hydrogen bond O23-H···O4 1.87 Å | 0.086 |
| 4 | C1-O2-C3-O4 1°; O2-C3-C5-C6 73°; C10-C11-S12-N13 -124°; C11-S12-N13-H31 116°; C17-C18-O19-H34 159° | 0.090 |
| 5 | C1-O2-C3-O4 -2°; O2-C3-C5-C6 161°; C10-C11-S12-N13 -116°; C11-S12-N13-H31 -110°; C17-C18-O19-H34 -31°; hydrogen bond O19-H···N16 2.08 Å | 0.120 |

### COC(=O)[C@H]1Cc2cc(CS)ccc2S[C@H]1N(C)CN

| conformer | shape | ΔE (eV) |
| --- | --- | --- |
| 1 | C1-O2-C3-O4 1°; O2-C3-C5-C6 5°; C8-C9-C10-S11 -74°; C9-C10-S11-H30 -55°; S15-C16-N17-C18 39° | 0.000 |
| 2 | C1-O2-C3-O4 1°; O2-C3-C5-C6 0°; C8-C9-C10-S11 -68°; C9-C10-S11-H30 -54°; S15-C16-N17-C18 44° | 0.043 |
| 3 | C1-O2-C3-O4 1°; O2-C3-C5-C6 3°; C8-C9-C10-S11 -77°; C9-C10-S11-H30 -54°; S15-C16-N17-C18 -90° | 0.050 |
| 4 | C1-O2-C3-O4 1°; O2-C3-C5-C6 11°; C8-C9-C10-S11 74°; C9-C10-S11-H30 55°; S15-C16-N17-C18 -105° | 0.075 |
| 5 | C1-O2-C3-O4 -1°; O2-C3-C5-C6 -175°; C8-C9-C10-S11 -76°; C9-C10-S11-H30 -53°; S15-C16-N17-C18 -178° | 0.096 |